## Conformers of CC/C(=N\O)[S@](C)=O, computed (gas phase, atoms numbered as in the SMILES, hydrogens last, machine-learned potential, ±0.004 eV)

conformer: shape | relative energy (eV)
- 1: C1-C2-C3-N4 -80°; C3-N4-O5-H14 179°; C2-C3-S6-C7 83° | 0.000
- 2: C1-C2-C3-N4 88°; C3-N4-O5-H14 177°; C2-C3-S6-C7 104° | 0.029
- 3: C1-C2-C3-N4 83°; C3-N4-O5-H14 179°; C2-C3-S6-C7 157° | 0.033